Dissociation curves (computed, gas phase, molecules kept rigid in the shapes that they have in contact, zero with the same shapes far apart, ±0.4 kJ/mol)

CC(=O)CCF and acetone, CC(C)=O, C···O

distance (Å): energy (kJ/mol)
- 2.61: -15.5
- 2.81: -26.6
- 3.01: -29.2
- 3.21: -27.7
- 3.41: -24.6
- 3.71: -19.5
- 4.01: -15.0
- 4.51: -9.6
- 5.01: -6.3
- 6.01: -3.0
- 7.01: -1.7
- 9.01: -0.6

C=C([SiH3])[C@@H]1CO1 and formamide, NC=O, O···H

- 1.52: -13.1
- 1.72: -34.0
- 1.92: -38.7
- 2.12: -36.4
- 2.32: -31.7
- 2.62: -24.2
- 2.92: -18.0
- 3.42: -11.0
- 3.92: -7.0
- 4.92: -3.2
- 5.92: -1.7
- 7.92: -0.7

N#C[C@@H](Br)CO and acetic acid, CC(=O)O, O···H

- 1.39: -11.6
- 1.59: -40.5
- 1.79: -46.6
- 1.99: -43.4
- 2.19: -37.3
- 2.49: -27.7
- 2.79: -20.0
- 3.29: -11.7
- 3.79: -7.0
- 4.79: -2.9
- 5.79: -1.3
- 7.79: -0.4

CC=C=CSC and benzene, c1ccccc1, S···C

- 3.52: -10.5
- 3.72: -16.5
- 3.92: -17.8
- 4.12: -16.9
- 4.32: -15.2
- 4.62: -12.1
- 4.92: -9.4
- 5.42: -6.0
- 5.92: -3.9
- 6.92: -1.7
- 7.92: -0.8
- 9.92: -0.3

formamide, NC=O and dimethyl sulfone, CS(C)(=O)=O, H···O

- 1.52: -25.0
- 1.72: -48.3
- 1.92: -53.4
- 2.12: -50.5
- 2.32: -44.7
- 2.62: -35.2
- 2.92: -27.1
- 3.42: -17.7
- 3.92: -11.9
- 4.92: -6.2
- 5.92: -3.6
- 7.92: -1.6

O=C(CO)NO and chloromethane, CCl, H···Cl

- 2.13: -13.3
- 2.33: -25.6
- 2.53: -28.4
- 2.73: -26.9
- 2.93: -23.7
- 3.23: -18.6
- 3.53: -14.2
- 4.03: -9.1
- 4.53: -5.9
- 5.53: -2.8
- 6.53: -1.5
- 8.53: -0.6